## Calculated reaction energies (gas phase, 298.15 K, ±3 kJ/mol)

reaction: type, heat of reaction (kJ/mol), ΔG (kJ/mol)
- N#CCCC(=N)OCB(O)O + O (water) → N=C(CCC(N)=O)OCB(O)O: addition of water to the C≡N bond, -86, -37